Enthalpies of isomers (calculated, isolated molecules, 298.15 K, from a machine-learned potential, ±1.3 kJ/mol)

**C5H5NO3**

isomer                ΔH relative to the lowest isomer listed (kJ/mol)
O=C(O)c1ccc(O)[nH]1   0.0
O=C(O)Cc1cnco1        40.4
Nc1cocc1C(=O)O        50.9
NC(=O)c1cocc1O        61.2
Cc1cocc1[N+](=O)[O-]  376.4

**C7H9FO3**

isomer                ΔH relative to the lowest isomer listed (kJ/mol)
CC(=O)OC/C=C/C(=O)CF  0.0
CC(=O)OC/C=C\C(=O)CF  4.1